Computed enthalpies of isomers (gas phase, 298.15 K)

**C6H12NPS (±0.018 eV)**

isomer: enthalpy above the lowest of these (eV)
CSC[C@@H](C#N)P(C)C: 0.000
CS/C=C/C=N\P(C)C: 0.496
CP(C)[C@@H]1CS[C@@H]2N[C@H]12: 0.792
CS/N=C/C=C/P(C)C: 0.928

**C6H7N7O2S (±0.03 eV)**

O=C(NCOc1nnn[nH]1)Nc1cnsc1: 0.000
CC(=O)N[C@@](C)(c1nnon1)c1nnsn1: 1.757

**C6H9FOS (±0.008 eV)**

C[S@@](=O)[C@H]1C=C(CF)C1: 0.000
C[S@@](=O)[C@@H]1C=C(CF)C1: 0.021

**C4H7Br (±0.007 eV)**

C[C@@H]1C[C@H]1Br: 0.000
C[C@@H]1C[C@@H]1Br: 0.021